Conformers, computed (isolated molecules, atoms numbered as in the SMILES, hydrogens last, from a machine-learned potential, ±0.1 kcal/mol)

N/C=C\[C@@H](C=O)C(=O)O:

{"conformer": "1", "shape": "H10-N1-C2-C3 33°; C2-C3-C4-C5 157°; C3-C4-C5-O6 105°; C3-C4-C7-O8 78°; C4-C7-O9-H16 -9°; hydrogen bond N1-H···O8 2.05 Å; hydrogen bond O9-H···O6 1.77 Å", "delta_e_kcal_per_mol": 0.00}
{"conformer": "2", "shape": "H10-N1-C2-C3 -169°; C2-C3-C4-C5 -54°; C3-C4-C5-O6 140°; C3-C4-C7-O8 -54°; C4-C7-O9-H16 178°; hydrogen bond N1-H···O8 2.06 Å", "delta_e_kcal_per_mol": 0.97}
{"conformer": "3", "shape": "H10-N1-C2-C3 36°; C2-C3-C4-C5 154°; C3-C4-C5-O6 -8°; C3-C4-C7-O8 -102°; C4-C7-O9-H16 -177°", "delta_e_kcal_per_mol": 2.37}

N/C=C/[C@@H](C=O)Cc1ccccc1:

{"conformer": "1", "shape": "H14-N1-C2-C3 -17°; C2-C3-C4-C5 117°; C3-C4-C5-O6 119°; C3-C4-C7-C8 68°; C4-C7-C8-C9 84°", "delta_e_kcal_per_mol": 0.00}
{"conformer": "2", "shape": "H14-N1-C2-C3 20°; C2-C3-C4-C5 122°; C3-C4-C5-O6 120°; C3-C4-C7-C8 70°; C4-C7-C8-C9 -88°", "delta_e_kcal_per_mol": 0.23}
{"conformer": "3", "shape": "H14-N1-C2-C3 -148°; C2-C3-C4-C5 109°; C3-C4-C5-O6 103°; C3-C4-C7-C8 168°; C4-C7-C8-C9 -84°", "delta_e_kcal_per_mol": 0.26}
{"conformer": "4", "shape": "H14-N1-C2-C3 -148°; C2-C3-C4-C5 110°; C3-C4-C5-O6 138°; C3-C4-C7-C8 -48°; C4-C7-C8-C9 92°", "delta_e_kcal_per_mol": 0.61}
{"conformer": "5", "shape": "H14-N1-C2-C3 -18°; C2-C3-C4-C5 -38°; C3-C4-C5-O6 118°; C3-C4-C7-C8 61°; C4-C7-C8-C9 86°", "delta_e_kcal_per_mol": 0.89}

N/C=C/[C@@H](C=O)[N+](=O)[O-]:

{"conformer": "1", "shape": "H10-N1-C2-C3 17°; C2-C3-C4-C5 123°; C3-C4-C5-O6 -106°; C3-C4-N7-O8 -62°", "delta_e_kcal_per_mol": 0.00}
{"conformer": "2", "shape": "H10-N1-C2-C3 154°; C2-C3-C4-C5 136°; C3-C4-C5-O6 -27°; C3-C4-N7-O8 106°", "delta_e_kcal_per_mol": 0.37}
{"conformer": "3", "shape": "H10-N1-C2-C3 -18°; C2-C3-C4-C5 136°; C3-C4-C5-O6 -27°; C3-C4-N7-O8 102°", "delta_e_kcal_per_mol": 0.46}
{"conformer": "4", "shape": "H10-N1-C2-C3 18°; C2-C3-C4-C5 -43°; C3-C4-C5-O6 114°; C3-C4-N7-O8 143°", "delta_e_kcal_per_mol": 0.86}
{"conformer": "5", "shape": "H10-N1-C2-C3 16°; C2-C3-C4-C5 -65°; C3-C4-C5-O6 -111°; C3-C4-N7-O8 103°", "delta_e_kcal_per_mol": 1.15}

N/C=C\[C@@H](C=O)[N+](=O)[O-]:

{"conformer": "1", "shape": "H10-N1-C2-C3 -29°; C2-C3-C4-C5 75°; C3-C4-C5-O6 -92°; C3-C4-N7-O8 124°; hydrogen bond N1-H···O6 2.15 Å", "delta_e_kcal_per_mol": 0.00}
{"conformer": "2", "shape": "H10-N1-C2-C3 29°; C2-C3-C4-C5 159°; C3-C4-C5-O6 -122°; C3-C4-N7-O8 83°; hydrogen bond N1-H···O8 2.18 Å", "delta_e_kcal_per_mol": 0.45}
{"conformer": "3", "shape": "H10-N1-C2-C3 -24°; C2-C3-C4-C5 -59°; C3-C4-C5-O6 -120°; C3-C4-N7-O8 99°; hydrogen bond N1-H···O9 2.03 Å", "delta_e_kcal_per_mol": 1.72}
{"conformer": "4", "shape": "H10-N1-C2-C3 23°; C2-C3-C4-C5 119°; C3-C4-C5-O6 119°; C3-C4-N7-O8 144°", "delta_e_kcal_per_mol": 3.18}

N/C=C\[C@@H](O)C=O:

{"conformer": "1", "shape": "H8-N1-C2-C3 157°; C2-C3-C4-O5 -31°; C3-C4-O5-H13 135°; C3-C4-C6-O7 -129°; hydrogen bond N1-H···O5 2.11 Å; hydrogen bond O5-H···O7 2.02 Å", "delta_e_kcal_per_mol": 0.00}
{"conformer": "2", "shape": "H8-N1-C2-C3 -152°; C2-C3-C4-O5 139°; C3-C4-O5-H13 123°; C3-C4-C6-O7 -122°; hydrogen bond O5-H···O7 2.04 Å", "delta_e_kcal_per_mol": 1.54}
{"conformer": "3", "shape": "H8-N1-C2-C3 165°; C2-C3-C4-O5 169°; C3-C4-O5-H13 -170°; C3-C4-C6-O7 92°; hydrogen bond N1-H···O7 2.12 Å", "delta_e_kcal_per_mol": 1.95}
{"conformer": "4", "shape": "H8-N1-C2-C3 -34°; C2-C3-C4-O5 -56°; C3-C4-O5-H13 41°; C3-C4-C6-O7 -94°; hydrogen bond N1-H···O7 2.01 Å", "delta_e_kcal_per_mol": 2.00}
{"conformer": "5", "shape": "H8-N1-C2-C3 158°; C2-C3-C4-O5 -39°; C3-C4-O5-H13 -58°; C3-C4-C6-O7 97°; hydrogen bond N1-H···O5 2.17 Å", "delta_e_kcal_per_mol": 3.26}

NC[C@@H](C=O)/C=C\C(=O)O:

{"conformer": "1", "shape": "H11-N1-C2-C3 76°; N1-C2-C3-C4 -65°; C2-C3-C4-O5 -4°; C2-C3-C6-C7 155°; C6-C7-C8-O9 9°", "delta_e_kcal_per_mol": 0.00}
{"conformer": "2", "shape": "H11-N1-C2-C3 74°; N1-C2-C3-C4 72°; C2-C3-C4-O5 128°; C2-C3-C6-C7 77°; C6-C7-C8-O9 -5°", "delta_e_kcal_per_mol": 1.52}
{"conformer": "3", "shape": "H11-N1-C2-C3 91°; N1-C2-C3-C4 -180°; C2-C3-C4-O5 0°; C2-C3-C6-C7 98°; C6-C7-C8-O9 135°; hydrogen bond O10-H···N1 1.78 Å", "delta_e_kcal_per_mol": 1.98}
{"conformer": "4", "shape": "H11-N1-C2-C3 -55°; N1-C2-C3-C4 176°; C2-C3-C4-O5 119°; C2-C3-C6-C7 97°; C6-C7-C8-O9 -3°", "delta_e_kcal_per_mol": 2.54}
{"conformer": "5", "shape": "H11-N1-C2-C3 -176°; N1-C2-C3-C4 170°; C2-C3-C4-O5 2°; C2-C3-C6-C7 149°; C6-C7-C8-O9 14°", "delta_e_kcal_per_mol": 2.71}